# Conformers, calculated (isolated molecules, atoms numbered as in the SMILES, hydrogens last, from a machine-learned potential, ±0.1 kcal/mol)

## CC(C)(C)CNC(=O)COC(F)(F)F

| conformer | shape | relative energy (kcal/mol) |
| --- | --- | --- |
| 1 | C1-C2-C5-N6 -61°; C2-C5-N6-C7 102°; C5-N6-C7-O8 0°; N6-C7-C9-O10 1°; C7-C9-O10-C11 179° | 0.00 |
| 2 | C1-C2-C5-N6 -180°; C2-C5-N6-C7 -103°; C5-N6-C7-O8 0°; N6-C7-C9-O10 -5°; C7-C9-O10-C11 168° | 0.03 |
| 3 | C1-C2-C5-N6 -60°; C2-C5-N6-C7 102°; C5-N6-C7-O8 3°; N6-C7-C9-O10 8°; C7-C9-O10-C11 103° | 0.11 |
| 4 | C1-C2-C5-N6 61°; C2-C5-N6-C7 103°; C5-N6-C7-O8 -1°; N6-C7-C9-O10 -2°; C7-C9-O10-C11 -109° | 0.50 |

## COC(=O)[C@@H](C[N+](=O)[O-])C(=O)O

| conformer | shape | relative energy (kcal/mol) |
| --- | --- | --- |
| 1 | C1-O2-C3-O4 4°; O2-C3-C5-C6 29°; C3-C5-C6-N7 59°; C5-C6-N7-O8 -179°; C3-C5-C10-O11 -160°; hydrogen bond O12-H···O4 1.73 Å | 0.00 |
| 2 | C1-O2-C3-O4 -2°; O2-C3-C5-C6 6°; C3-C5-C6-N7 -67°; C5-C6-N7-O8 -30°; C3-C5-C10-O11 -145°; hydrogen bond O12-H···O4 1.81 Å | 1.18 |
| 3 | C1-O2-C3-O4 1°; O2-C3-C5-C6 143°; C3-C5-C6-N7 -66°; C5-C6-N7-O8 -176°; C3-C5-C10-O11 -136° | 1.50 |
| 4 | C1-O2-C3-O4 -2°; O2-C3-C5-C6 161°; C3-C5-C6-N7 -66°; C5-C6-N7-O8 -10°; C3-C5-C10-O11 -7° | 1.92 |
| 5 | C1-O2-C3-O4 0°; O2-C3-C5-C6 65°; C3-C5-C6-N7 -173°; C5-C6-N7-O8 -173°; C3-C5-C10-O11 -101° | 2.15 |

## COC(=O)COC(=O)[C@@H](O)C(=O)O

| conformer | shape | relative energy (kcal/mol) |
| --- | --- | --- |
| 1 | C1-O2-C3-O4 0°; O2-C3-C5-O6 -178°; C3-C5-O6-C7 74°; C5-O6-C7-O8 3°; O6-C7-C9-O10 171°; hydrogen bond O10-H···O8 2.00 Å; hydrogen bond O13-H···O10 1.90 Å | 0.00 |
| 2 | C1-O2-C3-O4 -1°; O2-C3-C5-O6 -1°; C3-C5-O6-C7 -72°; C5-O6-C7-O8 -10°; O6-C7-C9-O10 172°; hydrogen bond O10-H···O8 1.99 Å; hydrogen bond O13-H···O10 1.91 Å | 0.65 |
| 3 | C1-O2-C3-O4 2°; O2-C3-C5-O6 6°; C3-C5-O6-C7 71°; C5-O6-C7-O8 6°; O6-C7-C9-O10 -2°; hydrogen bond O10-H···O12 2.01 Å; hydrogen bond O13-H···O8 1.87 Å | 0.98 |
| 4 | C1-O2-C3-O4 0°; O2-C3-C5-O6 -178°; C3-C5-O6-C7 74°; C5-O6-C7-O8 8°; O6-C7-C9-O10 -44°; hydrogen bond O10-H···O12 2.10 Å | 1.01 |
| 5 | C1-O2-C3-O4 0°; O2-C3-C5-O6 -177°; C3-C5-O6-C7 74°; C5-O6-C7-O8 5°; O6-C7-C9-O10 176°; hydrogen bond O10-H···O8 2.11 Å | 1.81 |

## O=C[SiH2]OCC(F)(F)F

| conformer | shape | relative energy (kcal/mol) |
| --- | --- | --- |
| 1 | O1-C2-Si3-O4 176°; C2-Si3-O4-C5 95°; Si3-O4-C5-C6 -81°; O4-C5-C6-F7 61° | 0.00 |
| 2 | O1-C2-Si3-O4 -10°; C2-Si3-O4-C5 60°; Si3-O4-C5-C6 115°; O4-C5-C6-F7 -180° | 0.06 |
| 3 | O1-C2-Si3-O4 15°; C2-Si3-O4-C5 -64°; Si3-O4-C5-C6 -154°; O4-C5-C6-F7 60° | 0.18 |
| 4 | O1-C2-Si3-O4 176°; C2-Si3-O4-C5 150°; Si3-O4-C5-C6 79°; O4-C5-C6-F7 180° | 0.58 |
| 5 | O1-C2-Si3-O4 -180°; C2-Si3-O4-C5 -180°; Si3-O4-C5-C6 179°; O4-C5-C6-F7 -61° | 1.15 |